# Binding of pairs of molecules (computed, isolated molecules, best geometry found, against the relaxed molecules far apart, machine-learned potential, ±0.004 eV)

{"pair": "C=CCCCCl with c1ccoc1", "binding_energy_ev": 0.168, "closest_contact": "H···O 2.67 Å"}
{"pair": "CC#C[SiH2]CCl with C1CO1", "binding_energy_ev": 0.192, "closest_contact": "H···O 2.29 Å"}
{"pair": "[Cl-] with CC(=O)O", "binding_energy_ev": 0.841, "closest_contact": "Cl···H 1.91 Å"}
{"pair": "CCN(C)C=O with O=c1cccc[nH]1", "binding_energy_ev": 0.541, "closest_contact": "O···H 1.83 Å"}
{"pair": "NC[SiH3] with CC(=O)O", "binding_energy_ev": 0.522, "closest_contact": "N···H 1.74 Å"}
{"pair": "F with NO", "binding_energy_ev": 0.498, "closest_contact": "H···N 1.67 Å"}

24
C=CCCCCl and c1ccoc1, binding energy 0.168 eV
C 2.2833 -1.0977 0.2697
C 0.9623 -1.2498 0.3445
C 0.2034 -1.4841 1.6140
C -0.8776 -0.4258 1.8493
C -0.2715 0.9479 2.0342
Cl -1.5492 2.1796 2.2815
H 2.9061 -1.1456 1.1538
H 2.7756 -0.9245 -0.6764
H 0.3711 -1.1852 -0.5646
H 0.8962 -1.5094 2.4584
H -0.2831 -2.4612 1.5704
H -1.4666 -0.6809 2.7303
H -1.5589 -0.4023 0.9969
H 0.3683 0.9887 2.9121
H 0.2972 1.2608 1.1632
C -0.3644 0.1598 -3.0166
C -1.5413 0.4951 -2.2707
C -1.1557 1.4174 -1.3554
O 0.1738 1.6803 -1.4736
C 0.6364 0.9059 -2.4897
H -0.2790 -0.5364 -3.8314
H -2.5356 0.1079 -2.4032
H -1.6733 1.9591 -0.5843
H 1.6826 1.0003 -2.7125

20
CC#C[SiH2]CCl and C1CO1, binding energy 0.192 eV
C -1.9214 -2.1891 -1.5294
C -1.5462 -0.7838 -1.4395
C -1.2218 0.3832 -1.3573
Si -0.7213 2.1209 -1.2221
C 0.7716 2.2695 -0.1001
Cl 2.1500 1.3572 -0.8024
H -2.2273 -2.4403 -2.5432
H -1.0793 -2.8250 -1.2604
H -2.7475 -2.4100 -0.8563
H -1.8210 2.9103 -0.6346
H -0.3847 2.6507 -2.5538
H 0.5907 1.8473 0.8864
H 1.0950 3.3030 0.0035
C 0.7288 -1.1369 1.5268
C 1.9166 -0.7232 2.2676
O 0.7206 0.0615 2.3095
H 0.6897 -0.9770 0.4573
H 0.1102 -1.9323 1.9214
H 2.1613 -1.2189 3.1973
H 2.7362 -0.2670 1.7294

9
[Cl-] and CC(=O)O, binding energy 0.841 eV
Cl -0.9131 -1.2328 -3.4282
C 0.1710 0.4042 1.3588
C 0.3608 0.1300 -0.1179
O 1.3756 0.4302 -0.7088
O -0.7000 -0.4561 -0.6261
H 1.0551 0.8882 1.7611
H -0.7023 1.0382 1.5022
H -0.0155 -0.5320 1.8823
H -0.6318 -0.6699 -1.6233